Bond lengths and angles of CO/C(Cc1ccc([N+](=O)[O-])cc1)=N/CC(=O)O (calculated, gas phase, atoms numbered as in the SMILES, hydrogens last)

| bond | length (Å) |
| --- | --- |
| C1-O2 | 1.429 |
| O2-C3 | 1.341 |
| C3-C4 | 1.505 |
| C4-C5 | 1.511 |
| C5:C6 | 1.397 |
| C6:C7 | 1.386 |
| C7:C8 | 1.387 |
| C8-N9 | 1.469 |
| N9=O10 | 1.222 |
| N9-O11 | 1.222 |
| C8:C12 | 1.384 |
| C12:C13 | 1.389 |
| C3=N14 | 1.269 |
| N14-C15 | 1.450 |
| C15-C16 | 1.523 |
| C16=O17 | 1.199 |
| C16-O18 | 1.336 |
| C13:C5 | 1.393 |
| C1-H19 | 1.084 |
| C1-H20 | 1.088 |
| C1-H21 | 1.088 |
| C4-H22 | 1.089 |
| C4-H23 | 1.089 |
| C6-H24 | 1.082 |
| C7-H25 | 1.078 |
| C12-H26 | 1.078 |
| C13-H27 | 1.082 |
| C15-H28 | 1.092 |
| C15-H29 | 1.092 |
| O18-H30 | 0.974 |

| angle | value (degrees) |
| --- | --- |
| C1-O2-C3 | 116.0 |
| O2-C3-C4 | 111.4 |
| O2-C3-N14 | 121.3 |
| C4-C3-N14 | 127.3 |
| C3-C4-C5 | 111.6 |
| C4-C5-C6 | 120.1 |
| C4-C5-C13 | 120.6 |
| C6-C5-C13 | 119.3 |
| C5-C6-C7 | 120.7 |
| C6-C7-C8 | 118.5 |
| C7-C8-N9 | 118.8 |
| C7-C8-C12 | 122.3 |
| N9-C8-C12 | 118.8 |
| C8-N9-O10 | 117.5 |